# Geometry and vibrations (calculated, gas phase, Å, at the energy minimum)

## CC(=O)c1cccc(/C=C\CO)c1, C11H12O2

Frequencies (harmonic, cm-1): 39, 54, 83, 121, 141, 167, 173, 227, 253, 264, 361, 371, 426, 435, 459, 485, 565, 601, 638, 670, 710, 716, 768, 828, 902, 951, 956, 965, 972, 998, 1009, 1013, 1018, 1047, 1077, 1105, 1115, 1182, 1194, 1219, 1274, 1295, 1332, 1355, 1361, 1398, 1415, 1450, 1462, 1475, 1487, 1522, 1524, 1624, 1651, 1686, 1745, 3040, 3048, 3110, 3117, 3143, 3165, 3167, 3176, 3197, 3212, 3214, 3841
Zero-point energy: 537 kJ/mol
Entropy at 298.15 K (vibrations below 60 cm^-1 counted as 60): 465.6 J/(mol K)
Rotational constants (GHz): 1.067, 0.618, 0.405

25
C11H12O2
C -0.80 2.07 -2.08
C -1.09 2.41 -0.64
O -1.49 3.51 -0.33
C -0.88 1.36 0.40
C -1.24 1.64 1.72
C -1.08 0.67 2.70
C -0.55 -0.57 2.38
C -0.16 -0.86 1.07
C 0.41 -2.19 0.77
C 1.36 -2.47 -0.14
C 2.07 -1.49 -1.01
O 1.39 -1.23 -2.25
C -0.36 0.11 0.08
H -0.98 2.94 -2.69
H -1.44 1.25 -2.41
H 0.23 1.73 -2.20
H -1.64 2.62 1.95
H -1.36 0.89 3.72
H -0.43 -1.32 3.14
H 0.02 -3.00 1.37
H 1.66 -3.51 -0.23
H 2.13 -0.52 -0.51
H 3.08 -1.83 -1.21
H 1.25 -2.07 -2.69
H -0.11 -0.13 -0.95

## CCN(C)c1ccncc1[C@H](Oc1cccnn1)C(F)(F)F, C14H15F3N4O

Frequencies (harmonic, cm-1): 27, 38, 50, 56, 57, 76, 79, 96, 125, 163, 178, 186, 218, 248, 264, 286, 301, 314, 322, 330, 357, 387, 424, 479, 498, 521, 538, 547, 557, 597, 601, 634, 638, 675, 723, 754, 760, 786, 805, 827, 850, 856, 866, 906, 921, 944, 957, 998, 1009, 1018, 1028, 1056, 1071, 1084, 1091, 1106, 1119, 1157, 1159, 1180, 1188, 1208, 1224, 1227, 1230, 1247, 1265, 1298, 1309, 1335, 1342, 1361, 1382, 1389, 1408, 1435, 1441, 1447, 1459, 1478, 1490, 1499, 1502, 1515, 1532, 1535, 1605, 1607, 1634, 1639, 2992, 3040, 3048, 3083, 3113, 3120, 3129, 3139, 3142, 3171, 3181, 3198, 3212, 3215, 3225
Zero-point energy: 748 kJ/mol
Entropy at 298.15 K (vibrations below 60 cm^-1 counted as 60): 610.4 J/(mol K)
Rotational constants (GHz): 0.343, 0.252, 0.206

37
C14H15F3N4O
C -0.78 2.96 -0.41
C 0.04 2.15 0.58
N -0.75 1.32 1.50
C -1.61 2.10 2.37
C -1.36 0.20 0.90
C -2.74 0.11 0.70
C -3.28 -1.02 0.10
N -2.56 -2.06 -0.31
C -1.24 -1.99 -0.08
C -0.60 -0.92 0.52
C 0.87 -1.05 0.86
O 1.57 -1.87 -0.07
C 1.88 -1.32 -1.26
C 2.50 -2.16 -2.20
C 2.82 -1.58 -3.40
C 2.51 -0.22 -3.57
N 1.93 0.51 -2.64
N 1.61 -0.05 -1.47
C 1.07 -1.77 2.19
F 0.43 -1.13 3.16
F 2.36 -1.81 2.51
F 0.62 -3.02 2.15
H -1.41 3.70 0.08
H -1.41 2.31 -1.01
H -0.11 3.49 -1.09
H 0.71 1.51 0.02
H 0.65 2.81 1.20
H -2.39 2.67 1.85
H -2.07 1.45 3.10
H -0.98 2.82 2.90
H -3.39 0.92 0.98
H -4.34 -1.08 -0.07
H -0.66 -2.86 -0.37
H 1.35 -0.08 0.95
H 2.70 -3.19 -1.96
H 3.30 -2.14 -4.19
H 2.74 0.29 -4.49

## CC(=O)OC[C@H](C#N)OC(C)=O, C7H9NO4

Frequencies (harmonic, cm-1): 46, 61, 77, 83, 96, 100, 111, 156, 169, 266, 300, 339, 386, 417, 487, 534, 548, 602, 603, 639, 676, 840, 889, 941, 1010, 1026, 1044, 1073, 1074, 1094, 1112, 1129, 1249, 1276, 1310, 1328, 1368, 1406, 1414, 1430, 1479, 1481, 1483, 1487, 1489, 1812, 1814, 2303, 3066, 3070, 3090, 3110, 3146, 3146, 3159, 3184, 3186
Zero-point energy: 420 kJ/mol
Entropy at 298.15 K (vibrations below 60 cm^-1 counted as 60): 481.3 J/(mol K)
Rotational constants (GHz): 1.109, 0.814, 0.538

21
C7H9NO4
C -0.43 -2.92 -0.06
C -1.22 -1.66 -0.19
O -2.23 -1.38 0.40
O -0.64 -0.81 -1.08
C -1.25 0.47 -1.16
C -0.81 1.32 0.02
C -1.44 2.65 -0.06
N -1.95 3.67 -0.17
O 0.60 1.51 -0.01
C 1.33 0.68 0.78
C 2.79 0.98 0.64
O 0.84 -0.17 1.48
H -0.07 -3.25 -1.04
H -1.04 -3.69 0.40
H 0.43 -2.71 0.57
H -2.33 0.39 -1.17
H -0.89 0.91 -2.09
H -1.10 0.84 0.95
H 2.98 2.00 0.95
H 3.36 0.29 1.25
H 3.08 0.89 -0.41

## C[S@](=O)/C=C/OCc1ccncc1, C9H11NO2S

Frequencies (harmonic, cm-1): 30, 36, 44, 112, 156, 174, 192, 232, 272, 303, 331, 373, 382, 413, 482, 492, 538, 631, 676, 693, 741, 768, 805, 830, 835, 891, 949, 973, 981, 986, 994, 1007, 1008, 1047, 1090, 1108, 1115, 1190, 1226, 1241, 1252, 1263, 1308, 1328, 1344, 1356, 1402, 1446, 1452, 1469, 1499, 1531, 1614, 1649, 1667, 3034, 3041, 3108, 3148, 3159, 3169, 3177, 3186, 3206, 3208, 3211
Zero-point energy: 494 kJ/mol
Entropy at 298.15 K (vibrations below 60 cm^-1 counted as 60): 469.2 J/(mol K)
Rotational constants (GHz): 1.176, 0.416, 0.356

24
C9H11NO2S
C 2.77 -1.33 0.84
S 2.91 -1.10 -0.93
O 3.85 0.03 -1.14
C 1.28 -0.48 -1.17
C 1.16 0.78 -1.61
O 0.02 1.45 -1.89
C -1.20 0.74 -1.70
C -1.52 0.50 -0.25
C -2.31 -0.58 0.13
C -2.60 -0.76 1.48
N -2.16 0.04 2.45
C -1.40 1.08 2.07
C -1.06 1.35 0.75
H 2.57 -0.36 1.30
H 3.72 -1.73 1.19
H 1.97 -2.04 1.05
H 0.46 -1.16 -0.97
H 2.04 1.38 -1.78
H -1.96 1.36 -2.15
H -1.16 -0.21 -2.24
H -2.69 -1.28 -0.60
H -3.21 -1.60 1.80
H -1.05 1.72 2.86
H -0.43 2.20 0.51